Calculated conformers of NC(=O)[P@@H]CS (gas phase, atoms numbered as in the SMILES, hydrogens last, from a machine-learned potential, ±0.1 kcal/mol)

conformer: shape, relative energy (kcal/mol)
1: H7-N1-C2-O3 2°; N1-C2-P4-C5 -151°; C2-P4-C5-S6 57°; P4-C5-S6-H12 -69°, 0.00
2: H7-N1-C2-O3 170°; N1-C2-P4-C5 -179°; C2-P4-C5-S6 -78°; P4-C5-S6-H12 73°, 0.22
3: H7-N1-C2-O3 -166°; N1-C2-P4-C5 -138°; C2-P4-C5-S6 69°; P4-C5-S6-H12 -172°, 1.32
4: H7-N1-C2-O3 6°; N1-C2-P4-C5 -171°; C2-P4-C5-S6 161°; P4-C5-S6-H12 58°, 1.53
5: H7-N1-C2-O3 172°; N1-C2-P4-C5 -154°; C2-P4-C5-S6 168°; P4-C5-S6-H12 57°, 1.55